## Calculated reaction enthalpies from bond strengths (gas phase, 298.15 K, bond dissociation enthalpies in kJ/mol, machine-learned potential, ±2 kJ/mol)

CC(C(N)=O)C(=O)O + chloromethane (CCl) → methane (C) + NC(=O)C(CCl)C(=O)O; broken H-C in CC(C(N)=O)C(=O)O 429.9, C-Cl in chloromethane (CCl) 349.7; formed H-C in methane (C) 438.0, C-Cl in NC(=O)C(CCl)C(=O)O 354.8; ΔH 779.6 - 792.8 = -13.2 kJ/mol

CN(C)C(=O)CF + hydrogen ([H][H]) → hydrogen fluoride (F) + CC(=O)N(C)C; broken F-C in CN(C)C(=O)CF 443.9, H-H in hydrogen ([H][H]) 435.4; formed F-H in hydrogen fluoride (F) 570.3, C-H in CC(=O)N(C)C 414.4; ΔH 879.3 - 984.7 = -105.4 kJ/mol

N#CC(N)(Br)CO + hydrogen chloride (Cl) → OCCl + N#CC(N)Br; broken C-C in N#CC(N)(Br)CO 317.8, Cl-H in hydrogen chloride (Cl) 431.1; formed C-Cl in OCCl 348.1, C-H in N#CC(N)Br 363.3; ΔH 748.9 - 711.4 = 37.5 kJ/mol

Fc1ccc(C(F)(F)F)nc1 + hydrogen sulfide (S) → Fc1ccc(S)nc1 + fluoroform (FC(F)F); broken C-C in Fc1ccc(C(F)(F)F)nc1 439.2, S-H in hydrogen sulfide (S) 380.5; formed C-S in Fc1ccc(S)nc1 356.3, C-H in fluoroform (FC(F)F) 446.1; ΔH 819.7 - 802.4 = 17.3 kJ/mol

CC(=O)N[SiH2]Cc1ccc(Cl)cc1 + hydrogen ([H][H]) → hydrogen chloride (Cl) + CC(=O)N[SiH2]Cc1ccccc1; broken Cl-C in CC(=O)N[SiH2]Cc1ccc(Cl)cc1 407.3, H-H in hydrogen ([H][H]) 435.4; formed Cl-H in hydrogen chloride (Cl) 431.1, C-H in CC(=O)N[SiH2]Cc1ccccc1 472.6; ΔH 842.7 - 903.7 = -61.0 kJ/mol